Calculated bond strengths (gas phase, 298.15 K, machine-learned potential, ±0.02 eV):

C=Cc1ccc(C(C)C)[nH]1:

bond: radicals formed | bond dissociation enthalpy (eV)
C-C: vinyl radical, [CH]=C + CC(C)c1cc[c][nH]1 | 5.427
C-C: C=Cc1cc[c][nH]1 + isopropyl radical, C[CH]C | 4.709
C-C: C=Cc1ccc([CH]C)[nH]1 + methyl radical, [CH3] | 3.125
C-H: [CH]=Cc1ccc(C(C)C)[nH]1 + hydrogen atom, [H] | 4.803
C-H: C=[C]c1ccc(C(C)C)[nH]1 + hydrogen atom, [H] | 4.494
C-H: C=Cc1[c]cc(C(C)C)[nH]1 + hydrogen atom, [H] | 5.173
C-H: C=Cc1c[c]c(C(C)C)[nH]1 + hydrogen atom, [H] | 5.176
C-H: C=Cc1ccc([C](C)C)[nH]1 + hydrogen atom, [H] | 3.543
C-H: [CH2]C(C)c1ccc(C=C)[nH]1 + hydrogen atom, [H] | 4.394
N-H: C=CC1=CC=C(C(C)C)[N]1 + hydrogen atom, [H] | 3.731

CSc1ccc(S)o1:

C-S: methyl radical, [CH3] + [S]c1ccc(S)o1 | 2.542
C-S: C[S] + Sc1cc[c]o1 | 4.042
C-S: CSc1cc[c]o1 + sulfanyl radical, [SH] | 4.075
C-H: [CH2]Sc1ccc(S)o1 + hydrogen atom, [H] | 4.150
C-H: CSc1[c]cc(S)o1 + hydrogen atom, [H] | 5.207
C-H: CSc1c[c]c(S)o1 + hydrogen atom, [H] | 5.205
S-H: CSc1ccc([S])o1 + hydrogen atom, [H] | 3.045